## Bond lengths and angles, computed (gas phase, atoms numbered as in the SMILES, hydrogens last)

### C[C@H](CCc1ccccc1)C[Si](C)(C)C

bond: length (Å)
C1-C2: 1.526
C2-C3: 1.531
C3-C4: 1.533
C4-C5: 1.505
C5:C6: 1.394
C6:C7: 1.392
C7:C8: 1.389
C8:C9: 1.392
C9:C10: 1.389
C2-C11: 1.534
C11-Si12: 1.884
Si12-C13: 1.874
Si12-C14: 1.872
Si12-C15: 1.870
C10:C5: 1.397

angle: value (degrees)
C1-C2-C3: 110.5
C1-C2-C11: 111.0
C3-C2-C11: 111.3
C2-C3-C4: 113.9
C3-C4-C5: 111.5
C4-C5-C6: 121.6
C4-C5-C10: 120.1
C6-C5-C10: 118.3
C5-C6-C7: 121.0
C6-C7-C8: 120.1
C7-C8-C9: 119.5
C8-C9-C10: 120.1
C9-C10-C5: 121.0
C2-C11-Si12: 117.2

### C[C@H]1CNC[C@]1(C)C(F)F

bond: length (Å)
C1-C2: 1.519
C2-C3: 1.537
C3-N4: 1.470
N4-C5: 1.461
C5-C6: 1.530
C6-C7: 1.524
C6-C8: 1.508
C8-F9: 1.363
C8-F10: 1.362
C6-C2: 1.544

angle: value (degrees)
C1-C2-C3: 112.9
C1-C2-C6: 117.0
C3-C2-C6: 103.1
C2-C3-N4: 106.0
C3-N4-C5: 108.3
N4-C5-C6: 103.0
C5-C6-C7: 111.1
C5-C6-C8: 109.5
C5-C6-C2: 100.6
C7-C6-C8: 110.9
C7-C6-C2: 113.3
C8-C6-C2: 111.0
C6-C8-F9: 110.7
C6-C8-F10: 111.4

### C[C@H]1CNC[C@@]1(C)C(F)F

bond: length (Å)
C1-C2: 1.521
C2-C3: 1.522
C3-N4: 1.459
N4-C5: 1.465
C5-C6: 1.547
C6-C7: 1.526
C6-C8: 1.513
C8-F9: 1.364
C8-F10: 1.364
C6-C2: 1.558

angle: value (degrees)
C1-C2-C3: 114.7
C1-C2-C6: 117.4
C3-C2-C6: 103.3
C2-C3-N4: 101.5
C3-N4-C5: 105.1
N4-C5-C6: 104.3
C5-C6-C7: 112.3
C5-C6-C8: 109.9
C5-C6-C2: 104.0
C7-C6-C8: 108.1
C7-C6-C2: 110.5
C8-C6-C2: 112.1
C6-C8-F9: 111.6
C6-C8-F10: 110.3